Enthalpies of isomers (computed, isolated molecules, 298.15 K, ±0.3 kcal/mol)

**C17H23N3O3S**

isomer                                                    enthalpy above the lowest of these (kcal/mol)
C=C(C(=O)Oc1cnc(N(C)C)cn1)[C@@]1(CO)C[C@H]2CCC[C@H]2S1    0.0
C=C(C(=O)Oc1cnc(N(C)C)cn1)[C@@]1(CO)C[C@@H]2CCC[C@@H]2S1  2.0
C=C(C(=O)Oc1cnc(N(C)C)cn1)[C@@]1(CO)C[C@H]2CCC[C@@H]2S1   6.6
C=C(C(=O)Oc1cnc(N(C)C)cn1)[C@@]1(CO)C[C@@H]2CCC[C@H]2S1   6.9

**C11H12FNO2**

isomer                   enthalpy above the lowest of these (kcal/mol)
O=C(CCc1ccccc1)O/N=C\CF  0.0
O=C(CCc1ccccc1)O/N=C/CF  1.3